Vibrations, computed (gas phase, harmonic)

CN(CC=O)c1[nH]ccc1P(C)C, C9H15N2OP:

Frequencies (harmonic, cm-1): 29, 45, 93, 119, 125, 130, 179, 189, 195, 206, 220, 228, 257, 277, 302, 364, 421, 449, 506, 600, 605, 684, 687, 697, 722, 725, 746, 798, 824, 857, 860, 884, 909, 924, 964, 979, 1046, 1081, 1102, 1145, 1160, 1182, 1223, 1250, 1291, 1304, 1323, 1362, 1376, 1409, 1432, 1437, 1457, 1463, 1465, 1470, 1476, 1484, 1494, 1505, 1524, 1605, 1778, 2921, 3002, 3008, 3024, 3027, 3049, 3080, 3113, 3115, 3124, 3126, 3133, 3247, 3270, 3621
Zero-point energy: 607.1 kJ/mol
Entropy at 298.15 K (vibrations below 60 cm^-1 counted as 60): 504.0 J/(mol K)
Rotational constants (GHz): 1.194, 0.486, 0.405

COc1c([C@@H](Br)CSC)cccc1P(C)C, C12H18BrOPS:

Frequencies (harmonic, cm-1): 25, 42, 61, 74, 84, 98, 112, 118, 148, 151, 168, 191, 204, 212, 222, 239, 243, 263, 272, 282, 297, 350, 382, 431, 516, 529, 574, 588, 637, 681, 690, 717, 729, 774, 781, 804, 818, 832, 844, 885, 909, 920, 933, 970, 977, 991, 1010, 1040, 1071, 1101, 1157, 1173, 1184, 1187, 1207, 1224, 1256, 1277, 1292, 1309, 1312, 1327, 1359, 1378, 1454, 1460, 1467, 1471, 1472, 1478, 1486, 1490, 1495, 1498, 1500, 1513, 1619, 1631, 3023, 3026, 3029, 3045, 3062, 3097, 3114, 3115, 3121, 3126, 3137, 3143, 3145, 3152, 3158, 3177, 3192, 3205
Zero-point energy: 722.1 kJ/mol
Entropy at 298.15 K (vibrations below 60 cm^-1 counted as 60): 602.3 J/(mol K)
Rotational constants (GHz): 0.484, 0.216, 0.191

C[Si](C)(C)COCCN, C6H17NOSi:

Frequencies (harmonic, cm-1): 27, 48, 73, 103, 137, 154, 155, 160, 187, 191, 202, 228, 240, 276, 338, 366, 512, 618, 677, 687, 698, 717, 718, 779, 825, 847, 866, 882, 886, 888, 933, 1022, 1102, 1140, 1161, 1209, 1239, 1264, 1286, 1288, 1294, 1312, 1344, 1405, 1450, 1457, 1461, 1461, 1467, 1471, 1478, 1484, 1508, 1514, 1653, 2955, 2989, 2992, 2994, 3027, 3029, 3029, 3036, 3080, 3109, 3110, 3111, 3112, 3116, 3118, 3510, 3596
Zero-point energy: 597.0 kJ/mol
Entropy at 298.15 K (vibrations below 60 cm^-1 counted as 60): 489.3 J/(mol K)
Rotational constants (GHz): 2.387, 0.598, 0.575

CC1(C)CC[C@@H]2C[C@@H](OC[C@@H]3CS[C@H]4SCCSC[C@H]34)CCS[C@@H]21, C19H32OS4:

Frequencies (harmonic, cm-1): 13, 21, 44, 56, 66, 80, 85, 100, 117, 135, 147, 164, 184, 190, 212, 222, 230, 249, 262, 266, 280, 296, 299, 308, 315, 331, 358, 375, 384, 401, 415, 426, 452, 467, 476, 513, 543, 567, 617, 635, 646, 690, 694, 708, 730, 744, 754, 771, 786, 797, 823, 846, 852, 857, 859, 884, 890, 910, 926, 929, 944, 954, 961, 973, 978, 992, 1003, 1016, 1021, 1030, 1045, 1066, 1088, 1096, 1101, 1103, 1119, 1126, 1145, 1150, 1174, 1178, 1196, 1204, 1210, 1214, 1217, 1225, 1227, 1239, 1245, 1259, 1268, 1272, 1272, 1279, 1298, 1304, 1308, 1315, 1320, 1326, 1328, 1331, 1343, 1356, 1366, 1372, 1375, 1385, 1394, 1397, 1403, 1407, 1422, 1438, 1456, 1458, 1461, 1462, 1477, 1486, 1489, 1490, 1492, 1498, 1510, 1511, 1517, 1525, 2979, 2985, 3015, 3025, 3025, 3029, 3033, 3038, 3038, 3040, 3044, 3046, 3048, 3053, 3053, 3058, 3058, 3064, 3072, 3080, 3085, 3096, 3096, 3100, 3101, 3102, 3102, 3111, 3114, 3118, 3121, 3122
Zero-point energy: 1280.4 kJ/mol
Entropy at 298.15 K (vibrations below 60 cm^-1 counted as 60): 692.3 J/(mol K)
Rotational constants (GHz): 0.284, 0.133, 0.117

CC1(C)CC[C@@H]2C[C@@H](OC[C@H]3CS[C@H]4SCCSC[C@H]34)CCS[C@H]21, C19H32OS4:

Frequencies (harmonic, cm-1): 21, 32, 42, 49, 50, 64, 89, 93, 120, 137, 150, 188, 198, 201, 219, 231, 237, 248, 256, 267, 278, 282, 299, 316, 317, 333, 354, 367, 390, 409, 412, 420, 444, 450, 469, 487, 505, 541, 579, 622, 639, 680, 689, 702, 734, 738, 772, 777, 794, 801, 832, 836, 848, 862, 879, 904, 907, 920, 925, 927, 948, 956, 961, 971, 996, 1008, 1018, 1025, 1026, 1037, 1057, 1060, 1076, 1086, 1104, 1126, 1135, 1137, 1141, 1150, 1162, 1173, 1183, 1185, 1188, 1206, 1219, 1233, 1233, 1239, 1250, 1254, 1259, 1263, 1276, 1284, 1294, 1307, 1310, 1314, 1326, 1330, 1337, 1342, 1349, 1359, 1363, 1380, 1380, 1394, 1395, 1400, 1405, 1412, 1420, 1431, 1459, 1465, 1466, 1472, 1475, 1486, 1488, 1491, 1494, 1499, 1508, 1511, 1516, 1524, 2972, 2978, 2987, 3016, 3018, 3019, 3021, 3022, 3026, 3031, 3034, 3035, 3043, 3047, 3053, 3057, 3065, 3068, 3074, 3078, 3082, 3087, 3090, 3091, 3092, 3096, 3100, 3100, 3102, 3103, 3118, 3124
Zero-point energy: 1279.3 kJ/mol
Entropy at 298.15 K (vibrations below 60 cm^-1 counted as 60): 693.3 J/(mol K)
Rotational constants (GHz): 0.240, 0.146, 0.134